Deprotonation enthalpies, computed (gas phase, 298.15 K, from a machine-learned potential, ±3 kJ/mol):

CS(=O)(=O)C1CC(SCc2cnc(NO)s2)CCCN1

ion formed,atom,deprotonation enthalpy (kJ/mol)
CS(=O)(=O)C1CC(SCc2cnc([N-]O)s2)CCCN1,N,1399.5
CS(=O)(=O)C1CC(SCc2cnc(N[O-])s2)CCCN1,O,1413.2
[CH2-]S(=O)(=O)C1CC(SCc2cnc(NO)s2)CCCN1,C,1490.0
CS(=O)(=O)[C-]1CC(SCc2cnc(NO)s2)CCCN1,C,1517.0

CS(=O)(=O)C1CCC(COc2cccc(C=O)c2)N1

ion formed,atom,deprotonation enthalpy (kJ/mol)
[CH2-]S(=O)(=O)C1CCC(COc2cccc(C=O)c2)N1,C,1501.5
CS(=O)(=O)[C-]1CCC(COc2cccc(C=O)c2)N1,C,1546.4